## Conformers of CC(=O)NCC(=O)O/N=C\CCl (calculated, isolated molecules, atoms numbered as in the SMILES, hydrogens last, ±0.004 eV)

conformer: shape | energy above the lowest (eV)
- 1: C1-C2-N4-C5 -179°; C2-N4-C5-C6 176°; N4-C5-C6-O7 1°; C5-C6-O8-N9 -1°; C6-O8-N9-C10 179° | 0.000
- 2: C1-C2-N4-C5 179°; C2-N4-C5-C6 177°; N4-C5-C6-O7 1°; C5-C6-O8-N9 0°; C6-O8-N9-C10 180° | 0.001
- 3: C1-C2-N4-C5 -180°; C2-N4-C5-C6 178°; N4-C5-C6-O7 -1°; C5-C6-O8-N9 179°; C6-O8-N9-C10 178° | 0.031
- 4: C1-C2-N4-C5 -176°; C2-N4-C5-C6 77°; N4-C5-C6-O7 168°; C5-C6-O8-N9 -180°; C6-O8-N9-C10 153° | 0.053